# Calculated geometry (gas phase, Å, at the energy minimum)

## CC(C)(C)C[C@@](N)(C#N)[C@H]1CO1, C9H16N2O

28
CC(C)(C)C[C@@](N)(C#N)[C@H]1CO1 C9H16N2O
C 1.44 0.68 -1.07
H 0.86 0.19 1.64
C -1.12 0.19 0.82
C -1.80 -0.06 2.16
N 2.52 -0.97 0.24
N 0.37 -2.53 -1.87
H -0.68 1.96 -0.40
H -2.98 -0.09 -0.24
H -2.08 2.11 0.65
H -0.46 2.19 1.35
C 1.86 0.65 -2.47
H 0.19 -1.41 1.39
C -1.07 1.70 0.58
H 1.94 -0.30 -2.99
H -1.90 -1.13 2.36
H -1.56 -0.25 -1.27
H 2.43 -1.76 0.87
O 0.52 1.01 -2.11
H 2.46 1.46 -2.86
H -1.23 0.39 2.98
C 0.29 -0.41 0.94
C 0.68 -1.65 -1.18
H 3.13 -1.26 -0.52
H 1.75 1.51 -0.45
C -1.96 -0.47 -0.28
H -2.80 0.38 2.17
C 1.20 -0.60 -0.28
H -1.99 -1.55 -0.16

Rotational constants (GHz): 1.294, 0.736, 0.676

## CC(C)(C)C[C@@](N)(C#N)Cc1ccccc1, C14H20N2

36
CC(C)(C)C[C@@](N)(C#N)Cc1ccccc1 C14H20N2
H -1.27 1.77 0.22
C -3.38 1.78 -1.16
C -3.15 -0.46 -0.12
N -0.41 -0.23 1.42
H -2.93 2.54 -1.80
C -1.12 1.04 -0.57
H -1.78 -0.98 -2.48
C 3.16 -0.87 0.02
H -0.64 1.56 -1.40
C 3.70 -0.39 2.70
H 2.96 -1.06 -1.02
H 4.76 -2.29 0.11
H 3.91 -0.19 3.75
H -1.27 -0.75 1.47
H 1.11 1.77 0.52
C 2.68 0.31 2.06
C -2.39 -0.07 -2.47
C 4.18 -1.57 0.66
H 1.56 1.01 -1.01
H 5.25 -1.87 2.50
C 0.08 -1.16 -0.77
H -4.36 1.52 -1.58
C 1.29 0.81 0.03
H -1.95 0.64 -3.17
H -3.38 -0.33 -2.83
N 0.22 -2.15 -1.36
H -3.25 -0.06 0.89
H -4.15 -0.71 -0.48
H 0.32 -0.81 1.83
C 4.45 -1.33 2.01
H 2.10 1.04 2.60
C -2.49 0.54 -1.07
C -0.07 0.08 0.03
H -2.58 -1.40 -0.08
C 2.40 0.07 0.71
H -3.54 2.22 -0.17

Rotational constants (GHz): 1.314, 0.270, 0.252

## CC(C)(C)C[C@@](N)(C#N)S(C)(=O)=O, C8H16N2O2S

29
CC(C)(C)C[C@@](N)(C#N)S(C)(=O)=O C8H16N2O2S
C -0.91 -0.28 -0.67
O -3.40 -0.10 -1.54
H 2.88 -1.62 0.33
O -2.33 1.96 -0.66
H 1.32 -1.94 1.08
H -2.60 0.64 1.80
H 1.93 0.27 -1.86
C 2.14 0.66 1.55
H -1.23 -0.53 -2.66
H 3.22 0.50 1.58
S -2.58 0.55 -0.56
C -3.23 0.18 1.04
H -0.33 0.79 -2.27
H 2.04 1.79 -0.95
C -1.16 -1.69 -0.32
H 3.32 0.59 -0.83
H 1.71 0.19 2.44
H 1.46 -1.89 -0.68
H -0.08 1.48 0.16
C 1.55 0.06 0.27
N -1.42 -2.76 0.02
C 1.81 -1.44 0.25
H -4.22 0.63 1.05
H 1.96 1.73 1.61
H -3.30 -0.89 1.16
H -0.33 0.18 1.32
N -0.50 -0.18 -2.04
C 2.24 0.72 -0.92
C 0.04 0.41 0.31

Rotational constants (GHz): 1.134, 0.504, 0.460

## CC(C)(C)CC(N)(N)C#N, C7H15N3

25
CC(C)(C)CC(N)(N)C#N C7H15N3
C -0.11 -0.75 -0.36
H 0.69 -0.32 -3.54
H -2.00 1.06 0.58
H -0.48 -2.13 1.88
C -0.24 -0.14 1.04
H -0.48 1.96 0.53
C -0.75 1.06 -1.95
C 0.32 0.10 -1.57
H 0.62 -1.57 -0.32
H 1.74 1.46 -2.09
C -0.99 -1.17 1.88
N 0.55 -0.83 -2.67
N 1.50 0.89 -1.29
C 1.13 0.09 1.69
H 1.69 0.86 1.17
N -1.59 1.76 -2.34
H -2.00 -1.32 1.50
H 1.00 0.40 2.72
H -1.18 1.49 2.08
H 2.28 0.25 -1.13
C -1.02 1.17 1.05
H 1.72 -0.84 1.69
H -0.26 -1.43 -2.81
H -1.07 -1.20 -0.64
H -1.07 -0.84 2.92

Rotational constants (GHz): 1.881, 0.960, 0.854

## CC(C)(C)C[C@@H](N)C#N, C7H14N2

23
CC(C)(C)C[C@@H](N)C#N C7H14N2
H -0.39 -1.46 -2.34
H 0.59 -1.13 1.20
C -0.99 0.25 1.40
H -0.87 1.40 -1.32
H -1.57 -1.02 -1.12
C -1.27 1.69 1.22
H 0.36 0.99 -2.51
C -0.53 -1.31 -1.27
H -0.37 -2.27 -0.78
H -1.86 0.16 3.25
N -1.49 2.82 1.15
H 1.99 -0.80 -2.16
H 2.59 0.04 -0.73
C 1.87 -0.70 -1.08
H 1.12 0.54 1.14
H -0.25 0.36 3.29
C 0.35 -0.15 0.78
C 0.44 -0.26 -0.75
C 0.16 1.08 -1.44
H 0.80 1.87 -1.04
N -0.99 -0.13 2.81
H -1.79 -0.30 0.91
H 2.10 -1.65 -0.62

Rotational constants (GHz): 2.337, 1.091, 0.908

## CC(C)[C@@](C)(N)C#N, C6H12N2

20
CC(C)[C@@](C)(N)C#N C6H12N2
C -0.74 0.25 0.24
N 0.95 -1.20 1.26
C 0.99 -0.83 -1.14
C 0.72 -0.23 0.19
H -0.44 2.22 -0.66
H -0.86 0.95 -1.81
C -1.04 1.32 -0.80
H -2.09 1.62 -0.74
H -1.62 -1.64 0.88
N 1.19 -1.32 -2.17
H 2.72 0.54 0.47
H -0.86 0.68 1.24
H 0.41 -2.04 1.10
H 1.92 -1.47 1.28
C 1.70 0.92 0.40
H -2.75 -0.53 0.13
C -1.73 -0.90 0.09
H 1.67 1.64 -0.41
H 1.46 1.42 1.34
H -1.59 -1.40 -0.88

Rotational constants (GHz): 2.210, 1.798, 1.672